**Electron affinities of radicals, calculated (gas phase, 298.15 K, ±0.5 kcal/mol)**

radical: anion | electron affinity (kcal/mol)
- COC1(C)CCC(CBr)C1(C)[O]: COC1(C)CCC(CBr)C1(C)[O-] | 59.3
- COC1(C([NH])=O)CCC1: COC1(C([NH-])=O)CCC1 | 70.3